# Proton affinities of N#CN(c1coc(OCO)n1)c1c(Br)c(F)cn1C(F)(F)F, computed (isolated molecules, 298.15 K, machine-learned potential, ±0.03 eV)

ion formed,atom,proton affinity (eV)
N#CN(c1coc(OCO)[nH+]1)c1c(Br)c(F)cn1C(F)(F)F,N,9.013
[NH+]#CN(c1coc(OCO)n1)c1c(Br)c(F)cn1C(F)(F)F,N,8.464
N#C[NH+](c1coc(OCO)n1)c1c(Br)c(F)cn1C(F)(F)F,N,7.413